Relaxed molecules, calculated positions (Å). Atoms in no particular order

atom x y z
F1 -1.810 1.366 1.213
H2 -0.377 -0.711 1.207
H3 -1.658 -0.330 -0.856
O4 -0.353 -2.504 -0.958
H5 1.281 0.776 1.429
C6 -1.223 1.598 -0.026
H7 -0.292 0.495 -1.587
H8 -0.381 2.270 0.141
O9 1.691 -2.311 -0.092
C10 0.148 -0.497 0.275
N11 1.399 0.174 0.628
H12 -1.958 2.100 -0.652
H13 2.131 -1.586 0.390
H14 1.739 0.743 -0.137
C15 -0.790 0.288 -0.635
C16 0.454 -1.868 -0.338

Bonds of each atom but hydrogen, with their lengths:
F1: C6 1.391
O4: C16 1.200
C6: F1 1.391, H8 1.090, H12 1.088, C15 1.508
O9: H13 0.975, C16 1.337
C10: H2 1.091, N11 1.463, C15 1.525, C16 1.533
N11: H5 1.009, C10 1.463, H14 1.012
C15: H3 1.088, C6 1.508, H7 1.094, C10 1.525
C16: O4 1.200, O9 1.337, C10 1.533

Double bond: O4=C16

SMILES: N[C@@H](CCF)C(=O)O

Atoms in the order of the SMILES: N11, C10, C15, C6, F1, C16, O4, O9


atom x y z
N1 -1.772 1.542 1.713
H2 -1.822 0.087 -1.066
H3 2.413 -1.850 -0.471
H4 0.586 -0.633 -1.458
C5 -1.441 1.151 0.677
C6 0.227 -0.236 -0.517
C7 0.850 -0.526 0.624
H8 0.493 -0.129 1.567
S9 2.264 -1.535 0.820
H10 -0.800 1.491 -1.270
C11 -0.995 0.639 -0.617

Bonds of each atom but hydrogen, with their lengths:
N1: C5 1.156
C5: N1 1.156, C11 1.461
C6: H4 1.083, C7 1.332, C11 1.506
C7: C6 1.332, H8 1.084, S9 1.748
S9: H3 1.337, C7 1.748
C11: H2 1.091, C5 1.461, C6 1.506, H10 1.091

Double bond: C6=C7
Triple bond: N1#C5

SMILES: N#CC/C=C/S

Atoms in the order of the SMILES: N1, C5, C11, C6, C7, S9